Computed conformers (isolated molecules, atoms numbered as in the SMILES, hydrogens last, machine-learned potential, ±0.004 eV)

NC(=O)CC(O)(O)C(F)F:

| conformer | shape | relative energy (eV) |
| --- | --- | --- |
| 1 | H11-N1-C2-O3 -172°; N1-C2-C4-C5 -135°; C2-C4-C5-O6 -57°; C4-C5-O6-H15 37°; C4-C5-O7-H16 -151°; hydrogen bond O6-H···O3 1.82 Å | 0.000 |
| 2 | H11-N1-C2-O3 6°; N1-C2-C4-C5 132°; C2-C4-C5-O6 -65°; C4-C5-O6-H15 167°; C4-C5-O7-H16 -39°; hydrogen bond O7-H···O3 1.85 Å | 0.049 |
| 3 | H11-N1-C2-O3 6°; N1-C2-C4-C5 135°; C2-C4-C5-O6 49°; C4-C5-O6-H15 -27°; C4-C5-O7-H16 -100°; hydrogen bond O6-H···O3 1.79 Å | 0.053 |
| 4 | H11-N1-C2-O3 177°; N1-C2-C4-C5 153°; C2-C4-C5-O6 59°; C4-C5-O6-H15 -47°; C4-C5-O7-H16 -180°; hydrogen bond O6-H···O3 1.90 Å | 0.065 |
| 5 | H11-N1-C2-O3 -12°; N1-C2-C4-C5 32°; C2-C4-C5-O6 -74°; C4-C5-O6-H15 -175°; C4-C5-O7-H16 -56°; hydrogen bond N1-H···O6 2.10 Å | 0.120 |

NC(=O)CC(O)(O)[C@@H]1CO1:

| conformer | shape | relative energy (eV) |
| --- | --- | --- |
| 1 | H11-N1-C2-O3 -171°; N1-C2-C4-C5 -133°; C2-C4-C5-O6 -57°; C4-C5-O6-H15 36°; C4-C5-O7-H16 -160°; hydrogen bond O6-H···O3 1.82 Å | 0.000 |
| 2 | H11-N1-C2-O3 161°; N1-C2-C4-C5 73°; C2-C4-C5-O6 175°; C4-C5-O6-H15 67°; C4-C5-O7-H16 162°; hydrogen bond N1-H···O7 2.24 Å; hydrogen bond O7-H···O10 2.11 Å | 0.048 |
| 3 | H11-N1-C2-O3 9°; N1-C2-C4-C5 81°; C2-C4-C5-O6 176°; C4-C5-O6-H15 -179°; C4-C5-O7-H16 158°; hydrogen bond O7-H···O10 2.08 Å | 0.074 |

NC(=O)CC(O)(O)F:

| conformer | shape | relative energy (eV) |
| --- | --- | --- |
| 1 | H9-N1-C2-O3 3°; N1-C2-C4-C5 144°; C2-C4-C5-O6 -180°; C4-C5-O6-H13 -163°; C4-C5-O7-H14 -44°; hydrogen bond O7-H···O3 1.84 Å | 0.000 |
| 2 | H9-N1-C2-O3 174°; N1-C2-C4-C5 140°; C2-C4-C5-O6 57°; C4-C5-O6-H13 -39°; C4-C5-O7-H14 164°; hydrogen bond O6-H···O3 1.83 Å | 0.031 |
| 3 | H9-N1-C2-O3 0°; N1-C2-C4-C5 -180°; C2-C4-C5-O6 -64°; C4-C5-O6-H13 64°; C4-C5-O7-H14 -64°; hydrogen bond O6-H···O3 2.14 Å; hydrogen bond O7-H···O3 2.15 Å | 0.213 |
| 4 | H9-N1-C2-O3 -9°; N1-C2-C4-C5 -38°; C2-C4-C5-O6 63°; C4-C5-O6-H13 70°; C4-C5-O7-H14 177°; hydrogen bond N1-H···O6 2.09 Å | 0.278 |

NC(=O)CC(O)(O)c1ccc(N)cc1:

| conformer | shape | relative energy (eV) |
| --- | --- | --- |
| 1 | H15-N1-C2-O3 8°; N1-C2-C4-C5 128°; C2-C4-C5-O6 -60°; C4-C5-O6-H19 172°; C4-C5-O7-H20 -40°; hydrogen bond O7-H···O3 1.87 Å | 0.000 |
| 2 | H15-N1-C2-O3 169°; N1-C2-C4-C5 128°; C2-C4-C5-O6 -61°; C4-C5-O6-H19 173°; C4-C5-O7-H20 -39°; hydrogen bond O7-H···O3 1.87 Å | 0.003 |
| 3 | H15-N1-C2-O3 180°; N1-C2-C4-C5 177°; C2-C4-C5-O6 62°; C4-C5-O6-H19 -59°; C4-C5-O7-H20 61°; hydrogen bond O6-H···O3 2.09 Å; hydrogen bond O7-H···O3 2.13 Å | 0.087 |
| 4 | H15-N1-C2-O3 -170°; N1-C2-C4-C5 -127°; C2-C4-C5-O6 -60°; C4-C5-O6-H19 33°; C4-C5-O7-H20 173°; hydrogen bond O6-H···O3 1.88 Å | 0.093 |
| 5 | H15-N1-C2-O3 12°; N1-C2-C4-C5 -26°; C2-C4-C5-O6 68°; C4-C5-O6-H19 176°; C4-C5-O7-H20 53°; hydrogen bond N1-H···O6 2.04 Å | 0.102 |

NC(O)(O)CB(O)O:

| conformer | shape | relative energy (eV) |
| --- | --- | --- |
| 1 | H9-N1-C2-O3 60°; N1-C2-O3-H11 40°; N1-C2-O4-H12 -43°; N1-C2-C5-B6 -178°; C2-C5-B6-O7 -151°; hydrogen bond O8-H···O4 1.98 Å | 0.000 |
| 2 | H9-N1-C2-O3 56°; N1-C2-O3-H11 159°; N1-C2-O4-H12 73°; N1-C2-C5-B6 -58°; C2-C5-B6-O7 132°; hydrogen bond O4-H···O8 1.98 Å | 0.122 |
| 3 | H9-N1-C2-O3 42°; N1-C2-O3-H11 176°; N1-C2-O4-H12 -44°; N1-C2-C5-B6 -179°; C2-C5-B6-O7 27°; hydrogen bond O7-H···O4 1.93 Å | 0.137 |
| 4 | H9-N1-C2-O3 174°; N1-C2-O3-H11 -41°; N1-C2-O4-H12 176°; N1-C2-C5-B6 170°; C2-C5-B6-O7 49°; hydrogen bond O4-H···O7 2.03 Å | 0.250 |

NC(O)(O)C[C@@H]1CO1:

| conformer | shape | relative energy (eV) |
| --- | --- | --- |
| 1 | H9-N1-C2-O3 177°; N1-C2-O3-H11 -37°; N1-C2-O4-H12 45°; N1-C2-C5-C6 -61°; C2-C5-C6-C7 144° | 0.000 |
| 2 | H9-N1-C2-O3 152°; N1-C2-O3-H11 157°; N1-C2-O4-H12 73°; N1-C2-C5-C6 177°; C2-C5-C6-C7 130°; hydrogen bond O3-H···O8 1.96 Å | 0.004 |
| 3 | H9-N1-C2-O3 146°; N1-C2-O3-H11 156°; N1-C2-O4-H12 -32°; N1-C2-C5-C6 -61°; C2-C5-C6-C7 142°; hydrogen bond N1-H···O8 2.18 Å | 0.018 |
| 4 | H9-N1-C2-O3 -30°; N1-C2-O3-H11 -67°; N1-C2-O4-H12 -163°; N1-C2-C5-C6 173°; C2-C5-C6-C7 38°; hydrogen bond O4-H···O8 1.87 Å | 0.032 |
| 5 | H9-N1-C2-O3 -90°; N1-C2-O3-H11 -124°; N1-C2-O4-H12 -18°; N1-C2-C5-C6 -69°; C2-C5-C6-C7 144°; hydrogen bond N1-H···O8 2.16 Å | 0.035 |